**Computed vibrations (isolated molecules, harmonic)**

C[C@H]1C[C@H](C[C@H](Br)[C@@H]2NCC[C@@H]2CO)O[C@H]1/C=N/OC(=O)O, C14H23BrN2O5

Harmonic vibrations (cm^-1): 10, 17, 28, 32, 46, 53, 61, 72, 97, 108, 112, 123, 137, 170, 193, 224, 228, 234, 240, 277, 284, 313, 327, 358, 377, 417, 451, 485, 502, 534, 541, 557, 575, 581, 634, 651, 671, 695, 742, 774, 790, 798, 828, 846, 866, 895, 911, 926, 933, 951, 957, 983, 985, 992, 1010, 1022, 1026, 1044, 1062, 1071, 1093, 1099, 1101, 1124, 1136, 1143, 1162, 1172, 1189, 1198, 1204, 1215, 1218, 1231, 1240, 1270, 1273, 1290, 1300, 1307, 1313, 1316, 1326, 1338, 1347, 1358, 1372, 1381, 1389, 1398, 1398, 1405, 1409, 1418, 1425, 1449, 1463, 1478, 1497, 1503, 1504, 1508, 1533, 1536, 1691, 1866, 2946, 3012, 3018, 3018, 3038, 3039, 3050, 3066, 3071, 3071, 3081, 3092, 3094, 3098, 3107, 3114, 3121, 3125, 3129, 3130, 3548, 3671, 3819
Zero-point energy: 237.1 kcal/mol
Entropy at 298.15 K (vibrations below 60 cm^-1 counted as 60): 678.9 J/(mol K)
Rotational constants (GHz): 0.377, 0.087, 0.086

CC(C)[C@]1(C)NCCC[C@H]1[C@H](C=O)C[C@H]1C[C@@H](C)[C@@H](F)[C@H](F)[C@H]1N, C19H34F2N2O

Harmonic vibrations (cm^-1): 18, 27, 39, 59, 68, 80, 87, 99, 106, 123, 142, 166, 197, 210, 210, 220, 235, 238, 249, 257, 260, 265, 286, 288, 306, 315, 321, 342, 373, 386, 387, 393, 415, 419, 437, 466, 474, 480, 503, 544, 552, 583, 613, 648, 675, 688, 707, 807, 819, 834, 861, 865, 879, 884, 888, 913, 930, 939, 945, 958, 961, 973, 978, 989, 1008, 1022, 1028, 1034, 1045, 1048, 1064, 1072, 1084, 1104, 1116, 1122, 1133, 1137, 1141, 1150, 1161, 1180, 1182, 1198, 1202, 1218, 1223, 1250, 1253, 1253, 1273, 1285, 1304, 1314, 1318, 1322, 1324, 1329, 1348, 1352, 1357, 1362, 1370, 1377, 1382, 1383, 1388, 1395, 1398, 1405, 1406, 1410, 1412, 1416, 1420, 1421, 1430, 1460, 1482, 1492, 1493, 1494, 1497, 1498, 1504, 1505, 1511, 1513, 1518, 1519, 1522, 1534, 1658, 1762, 2926, 2978, 3004, 3014, 3028, 3030, 3032, 3034, 3038, 3038, 3039, 3042, 3044, 3044, 3053, 3071, 3071, 3080, 3083, 3085, 3089, 3090, 3095, 3099, 3111, 3113, 3115, 3123, 3128, 3131, 3138, 3496, 3498, 3582
Zero-point energy: 326.2 kcal/mol
Entropy at 298.15 K (vibrations below 60 cm^-1 counted as 60): 701.5 J/(mol K)
Rotational constants (GHz): 0.374, 0.133, 0.127